Reaction enthalpies from bond strengths, calculated (gas phase, 298.15 K, bond dissociation enthalpies in kJ/mol, machine-learned potential, ±2 kJ/mol)

Cc1cscc1C + chloromethane (CCl) -> ethane (CC) + Cc1cscc1Cl
Broken: C-C in Cc1cscc1C 444, C-Cl in chloromethane (CCl) 350
Formed: C-C in ethane (CC) 377, C-Cl in Cc1cscc1Cl 413
ΔH = 794 - 790 = 4 kJ/mol